# Geometry, computed (isolated molecules, Å, at the energy minimum)

26
C12H10N2OS
H -0.12 -1.33 -2.94
C 2.38 0.96 2.53
H 3.22 0.85 3.20
H 1.91 -1.12 2.48
H -1.07 -2.81 -3.19
C -2.31 0.25 -2.36
H -1.29 -1.11 1.19
H 0.16 -2.11 1.24
C -1.03 -1.86 -2.67
C 2.03 2.23 2.06
C -0.26 -1.18 0.86
C 0.55 0.01 1.27
H -0.63 1.41 0.14
C 2.80 3.37 2.47
C -1.04 -2.10 -1.18
H -3.17 -1.59 -2.86
H -2.23 -0.83 -4.15
C 0.95 2.39 1.20
H 0.69 3.38 0.84
C 0.21 1.28 0.81
N 3.42 4.29 2.80
C -2.26 -1.03 -3.08
O -0.26 -1.22 -0.58
C 1.64 -0.14 2.13
S -1.95 -3.24 -0.45
N -2.33 1.23 -1.76

Structure: N#CCCC(=S)OCc1ccc(C#N)cc1